## Bonds broken and formed (calculated, isolated molecules, 298.15 K, bond dissociation enthalpies in kJ/mol, from a machine-learned potential, ±2 kJ/mol)

NCc1ccc(C(N)=O)cn1 + hydrogen, [H][H] -> formamide, NC=O + 2-aminomethylpyridine, NCc1ccccn1: ΔH -8.0 kJ/mol
  broken: C-C in NCc1ccc(C(N)=O)cn1 423.3, H-H in hydrogen, [H][H] 435.4
  formed: C-H in formamide, NC=O 392.6, C-H in 2-aminomethylpyridine, NCc1ccccn1 474.1